## Reaction thermochemistry, computed (gas phase, 298.15 K, from a machine-learned potential, ±0.8 kcal/mol)

reaction	type	heat of reaction (kcal/mol)
CC(=O)OCNC(=O)NC[N+](=O)[O-] + O ⇌ CC(=O)O + O=C(NCO)NC[N+](=O)[O-]	hydrolysis of the C(=O)-O bond	3.9
CC(=O)OCNC(=O)NC[N+](=O)[O-] + C ⇌ CC + O=COCNC(=O)NC[N+](=O)[O-]	exchange of groups with methane	11.8
CC(=O)OCNC(=O)NC[N+](=O)[O-] + O ⇌ CC(=O)OCN + O=C(O)NC[N+](=O)[O-]	hydrolysis of the C(=O)-N bond	5.7
CC(=O)OCNC(=O)NC[N+](=O)[O-] + O ⇌ CC(=O)OCNC(=O)O + NC[N+](=O)[O-]	hydrolysis of the C(=O)-N bond	4.3
CC(C)(C)CNC(=O)NCC#N + O ⇌ CC(C)(C)CN + N#CCNC(=O)O	hydrolysis of the C(=O)-N bond	5.7
CC(C)(C)CNC(=O)NCC#N + C ⇌ C#N + CCNC(=O)NCC(C)(C)C	exchange of groups with methane	5.9
CC(C)(C)CNC(=O)NCC#N + ClCl ⇌ CC(C)(CCl)CNC(=O)NCC#N + Cl	chlorination of a saturated carbon	-29.6
CC(C)(C)CNC(=O)NCC#N + ClCl ⇌ CC(C)(C)C(Cl)NC(=O)NCC#N + Cl	chlorination of a saturated carbon	-30.6
CC(C)(C)CNC(=O)NCC(C)(C)C + C ⇌ CC(C)(C)C + CNC(=O)NCC(C)(C)C	exchange of groups with methane	4.7
CC(C)(C)CNC(=O)NCC(C)(C)C + ClCl ⇌ CC(C)(C)CNC(=O)NC(Cl)C(C)(C)C + Cl	chlorination of a saturated carbon	-32.6
CC(C)(C)CNC(=O)NCC(C)(C)C + ClCl ⇌ CC(C)(C)CNC(=O)NCC(C)(C)CCl + Cl	chlorination of a saturated carbon	-29.7
CC(C)(C)CNC(=O)NCC(C)(C)C + O ⇌ CC(C)(C)CN + CC(C)(C)CNC(=O)O	hydrolysis of the C(=O)-N bond	3.6
CC(C)(C)CNC(=O)NCC(F)(F)F + O ⇌ CC(C)(C)CNC(=O)O + NCC(F)(F)F	hydrolysis of the C(=O)-N bond	1.0
CC(C)(C)CNC(=O)NCC(F)(F)F + C ⇌ CCNC(=O)NCC(C)(C)C + FC(F)F	exchange of groups with methane	7.9
CC(C)(C)CNC(=O)NCC(F)(F)F + ClCl ⇌ CC(C)(C)CNC(=O)NC(Cl)C(F)(F)F + Cl	chlorination of a saturated carbon	-27.3
CC(C)(C)CNC(=O)NCC(F)(F)F + O ⇌ CC(C)(C)CN + O=C(O)NCC(F)(F)F	hydrolysis of the C(=O)-N bond	5.2
CC(C)(C)CNC(=O)NCC(N)=O + C ⇌ CC(N)=O + CNC(=O)NCC(C)(C)C	exchange of groups with methane	6.7
CC(C)(C)CNC(=O)NCC(N)=O + ClCl ⇌ CC(C)(CCl)CNC(=O)NCC(N)=O + Cl	chlorination of a saturated carbon	-27.6
CC(C)(C)CNC(=O)NCC(N)=O + O ⇌ CC(C)(C)CNC(=O)O + NCC(N)=O	hydrolysis of the C(=O)-N bond	3.5
CC(C)(C)CNC(=O)NCC(N)=O + C ⇌ CC(C)(C)C + CNC(=O)NCC(N)=O	exchange of groups with methane	5.0
CC(C)(C)CNC(=O)NCC=O + C ⇌ C=O + CCNC(=O)NCC(C)(C)C	exchange of groups with methane	11.1
CC(C)(C)CNC(=O)NCC=O + NO ⇌ CC(C)(C)CNC(=O)NCC=NO + O	oxime formation	-11.7
CC(C)(C)CNC(=O)NCC=O + C#N ⇌ CC(C)(C)CNC(=O)NCC(O)C#N	addition of hydrogen cyanide to the carbonyl group	-16.8
CC(C)(C)CNC(=O)NCC=O + O ⇌ CC(C)(C)CNC(=O)NCC(O)O	hydration of the carbonyl group	-10.4